Effects of one substituent, computed (isolated molecules, 298.15 K, from a machine-learned potential, ±2 kJ/mol)

Bond dissociation enthalpy:

substituent     molecule                     product                              bond dissociation enthalpy (kJ/mol)
ethyl           CCc1ccc(C(C)(C)C)o1          CCc1[c]cc(C(C)(C)C)o1 + [H]          500
benzyl          CC(C)(C)c1ccc(Cc2ccccc2)o1   CC(C)(C)c1c[c]c(Cc2ccccc2)o1 + [H]   501
cyclopropyl     CC(C)(C)c1ccc(C2CC2)o1       CC(C)(C)c1c[c]c(C2CC2)o1 + [H]       501
mercapto        CC(C)(C)c1ccc(S)o1           CC(C)(C)c1c[c]c(S)o1 + [H]           502
ethynyl         C#Cc1ccc(C(C)(C)C)o1         C#Cc1[c]cc(C(C)(C)C)o1 + [H]         503
acetoxy         CC(=O)Oc1ccc(C(C)(C)C)o1     CC(=O)Oc1[c]cc(C(C)(C)C)o1 + [H]     506
chloro          CC(C)(C)c1ccc(Cl)o1          CC(C)(C)c1c[c]c(Cl)o1 + [H]          506
methylsulfonyl  CC(C)(C)c1ccc(S(C)(=O)=O)o1  CC(C)(C)c1c[c]c(S(C)(=O)=O)o1 + [H]  508

substituent      molecule                  product                           bond dissociation enthalpy (kJ/mol)
bromo            C=CC(N)C(=O)OCBr          C=C[C](N)C(=O)OCBr + [H]          286
dimethylamino    C=CC(N)C(=O)OCN(C)C       C=C[C](N)C(=O)OCN(C)C + [H]       288
trifluoromethyl  C=CC(N)C(=O)OCC(F)(F)F    C=C[C](N)C(=O)OCC(F)(F)F + [H]    292
ethynyl          C#CCOC(=O)C(N)C=C         C#CCOC(=O)[C](N)C=C + [H]         292
aminomethyl      C=CC(N)C(=O)OCCN          C=C[C](N)C(=O)OCCN + [H]          293
methylsulfonyl   C=CC(N)C(=O)OCS(C)(=O)=O  C=C[C](N)C(=O)OCS(C)(=O)=O + [H]  294
phenyl           C=CC(N)C(=O)OCc1ccccc1    C=C[C](N)C(=O)OCc1ccccc1 + [H]    295
mercapto         C=CC(N)C(=O)OCS           C=C[C](N)C(=O)OCS + [H]           300

Deprotonation enthalpy:

substituent        molecule                  product                      deprotonation enthalpy (kJ/mol)
cyanomethyl        N#CCNC(C(N)=O)C(=O)O      N#CCN[C-](C(N)=O)C(=O)O      1380
2-thienyl          NC(=O)C(Nc1cccs1)C(=O)O   NC(=O)[C-](Nc1cccs1)C(=O)O   1395
dimethylphosphino  CP(C)NC(C(N)=O)C(=O)O     CP(C)N[C-](C(N)=O)C(=O)O     1411
cyclopropyl        NC(=O)C(NC1CC1)C(=O)O     NC(=O)[C-](NC1CC1)C(=O)O     1417
tert-butyl         CC(C)(C)NC(C(N)=O)C(=O)O  CC(C)(C)N[C-](C(N)=O)C(=O)O  1419
H                  NC(=O)C(N)C(=O)O          NC(=O)[C-](N)C(=O)O          1425